**Reaction enthalpies from bond strengths, computed (gas phase, 298.15 K, bond dissociation enthalpies in kJ/mol, ±2 kJ/mol)**

N#Cc1ccc(CC(O)Cl)cc1 + S (hydrogen sulfide) → OC(S)Cl + Cc1ccc(C#N)cc1; broken C-C in N#Cc1ccc(CC(O)Cl)cc1 315.2, S-H in S (hydrogen sulfide) 380.5; formed C-S in OC(S)Cl 293.3, C-H in Cc1ccc(C#N)cc1 373.2; ΔH 695.7 - 666.5 = 29.2 kJ/mol